Heats of reaction, calculated (gas phase, 298.15 K, ±2 kJ/mol)

{"reaction": "C=CCC(CN)=NC + O ⇌ C=CCC(=O)CN + CN", "type": "reverse of the imine formation with methylamine", "heat_of_reaction_kj_per_mol": 2.1}
{"reaction": "NCC(=O)CC(Br)CBr ⇌ C=CCC(=O)CN + BrBr", "type": "reverse of the addition of bromine to the C=C bond", "heat_of_reaction_kj_per_mol": 123.2}
{"reaction": "C=CC(Cl)C(=O)CN + Cl ⇌ C=CCC(=O)CN + ClCl", "type": "reverse of the chlorination of a saturated carbon", "heat_of_reaction_kj_per_mol": 113.7}
{"reaction": "C=CCC(O)(CN)OC ⇌ C=CCC(=O)CN + CO", "type": "reverse of the addition of methanol to the carbonyl group", "heat_of_reaction_kj_per_mol": 53.1}
{"reaction": "NCC(=O)CC1CC=CCC1 ⇌ C=CCC(=O)CN + C=CC=C", "type": "reverse of the Diels-Alder reaction with 1,3-butadiene", "heat_of_reaction_kj_per_mol": 169.7}
{"reaction": "C=CCC(C)=O + CN ⇌ C=CCC(=O)CN + C", "type": "reverse of the exchange of groups with methane", "heat_of_reaction_kj_per_mol": -20.6}
{"reaction": "CC(Cl)CC(=O)CN ⇌ C=CCC(=O)CN + Cl", "type": "reverse of the addition of hydrogen chloride to the C=C bond", "heat_of_reaction_kj_per_mol": 76.2}
{"reaction": "NCC(=O)CCCCl ⇌ C=CCC(=O)CN + Cl", "type": "reverse of the addition of hydrogen chloride to the C=C bond", "heat_of_reaction_kj_per_mol": 69.2}